# Car cut from potassium bromide, K18Br18, calculated

Root-mean-square spreads of the atoms along three axes (Å): as cut 4.7 × 4.0 × 3.2, relaxed 4.1 × 2.8 × 2.4

Energy released: 13.7 eV, ±2%